# Isomers, calculated (isolated molecules, 298.15 K, machine-learned potential, ±0.2 kcal/mol)

## C10H11NOS

isomer	enthalpy above the lowest of these (kcal/mol)
CC(=O)N/C=C\c1cccc(S)c1	0.1
CC(=O)N/C=C/c1cccc(S)c1	0.0

## C17H25N3O2

isomer	enthalpy above the lowest of these (kcal/mol)
CC(C)[C@@H]1COC[C@H]2CC[C@@H](NC(=O)Nc3cccnc3)[C@@H]21	3.0
CC(C)[C@@H]1COC[C@@H]2CC[C@H](NC(=O)Nc3cccnc3)[C@H]21	0.1
CC(C)[C@@H]1COC[C@@H]2CC[C@@H](NC(=O)Nc3cccnc3)[C@H]21	0.0
CC(C)[C@@H]1COC[C@@H]2CC[C@@H](NC(=O)Nc3cccnc3)[C@@H]21	0.0

## C8H9FO

isomer	enthalpy above the lowest of these (kcal/mol)
C#CC[C@@H](C=C)O/C=C/F	1.1
C#CC[C@@H](C=C)O/C=C\F	0.0